Electron affinities of radicals, computed (isolated molecules, 298.15 K, from a machine-learned potential, ±0.02 eV):

radical: anion | electron affinity (eV)
- COC(=O)c1cc([NH])cc(-c2ccccc2)c1: COC(=O)c1cc([NH-])cc(-c2ccccc2)c1 | 2.039
- [CH2]C(=O)Nc1nc(C(C)C)cs1: [CH2-]C(=O)Nc1nc(C(C)C)cs1 | 2.230
- CC(=O)[N]c1nc(C(C)C)cs1: CC(=O)[N-]c1nc(C(C)C)cs1 | 2.969